## Reaction energies (computed, gas phase, 298.15 K, ±3 kJ/mol)

reaction	heat of reaction (kJ/mol)	Gibbs energy of reaction (kJ/mol)	log10 K
CC(=O)NC=CN=[N+]=[N-] + O (water) = CC(=O)NCC(O)N=[N+]=[N-]	-48	2	-0.4
CC(C)(C)C=CN=[N+]=[N-] + O (water) = CC(C)(C)CC(O)N=[N+]=[N-]	-46	3	-0.6
CC(C)C=CN=[N+]=[N-] + C (methane) = CC (ethane) + CCC=CN=[N+]=[N-]	18	13	-2.3